Heats of reaction, calculated (isolated molecules, 298.15 K, machine-learned potential, ±3 kJ/mol):

reaction	type	ΔH (kJ/mol)
C=CNC(C=C)C(O)C#N → C=CNC(C=C)C=O + hydrogen cyanide, C#N	reverse of the addition of hydrogen cyanide to the carbonyl group	58
C=CNC(C=O)C(C)Br → C=CNC(C=C)C=O + hydrogen bromide, Br	reverse of the addition of hydrogen bromide to the C=C bond	81
C=CCC=CSCCCO → C=CCC=CSCC=C + water, O	reverse of the addition of water to the C=C bond	35
propene, C=CC + C=CCSC=CC → C=CCC=CSCC=C + methane, C	reverse of the exchange of groups with methane	-8
hydrogen cyanide, C#N + COC1CC(C)CO1 → COC1CC(C#N)CO1 + methane, C	reverse of the exchange of groups with methane	-34
COC1CC(Cl)(C#N)CO1 + hydrogen chloride, Cl → COC1CC(C#N)CO1 + chlorine, ClCl	reverse of the chlorination of a saturated carbon	103